Vibrations (calculated, isolated molecules, harmonic)

**C=CC/C(O)=C/c1ccc(N)cc1, C11H13NO**

Frequencies (harmonic, cm-1): 34, 52, 71, 91, 143, 190, 257, 267, 274, 293, 388, 399, 415, 428, 436, 484, 519, 585, 600, 642, 650, 731, 739, 806, 821, 836, 857, 860, 909, 925, 949, 954, 972, 978, 1029, 1034, 1095, 1118, 1148, 1177, 1204, 1230, 1248, 1303, 1306, 1324, 1329, 1349, 1364, 1407, 1453, 1471, 1479, 1557, 1624, 1655, 1672, 1685, 1743, 3026, 3104, 3139, 3158, 3163, 3169, 3173, 3181, 3236, 3239, 3563, 3665, 3768
Zero-point energy: 5.898 eV
Entropy at 298.15 K (vibrations below 60 cm^-1 counted as 60): 465.9 J/(mol K)
Rotational constants (GHz): 2.946, 0.308, 0.285

**C=CC/C(O)=C\c1ccc(N)cc1, C11H13NO**

Frequencies (harmonic, cm-1): 43, 59, 74, 108, 130, 199, 217, 267, 311, 330, 364, 392, 408, 419, 431, 494, 523, 558, 589, 633, 646, 667, 735, 805, 821, 833, 851, 861, 901, 933, 946, 957, 960, 982, 1028, 1034, 1091, 1118, 1145, 1200, 1201, 1225, 1235, 1290, 1305, 1311, 1325, 1328, 1357, 1438, 1458, 1466, 1478, 1559, 1624, 1656, 1674, 1692, 1722, 3030, 3119, 3119, 3139, 3166, 3166, 3169, 3183, 3193, 3233, 3566, 3668, 3823
Zero-point energy: 5.888 eV
Entropy at 298.15 K (vibrations below 60 cm^-1 counted as 60): 466.1 J/(mol K)
Rotational constants (GHz): 1.477, 0.440, 0.351